Effects of one substituent (computed, gas phase, 298.15 K, ±2 kJ/mol)

Bond dissociation enthalpy

| substituent | molecule | product | bond dissociation enthalpy (kJ/mol) |
| --- | --- | --- | --- |
| isopropyl | COC(=O)CNC(=O)C(N)C(C)C | COC(=O)[CH]NC(=O)C(N)C(C)C + [H] | 349.7 |
| ethynyl | C#CC(N)C(=O)NCC(=O)OC | C#CC(N)C(=O)N[CH]C(=O)OC + [H] | 352.2 |
| mercapto | COC(=O)CNC(=O)C(N)S | COC(=O)[CH]NC(=O)C(N)S + [H] | 353.7 |
| hydroxy | COC(=O)CNC(=O)C(N)O | COC(=O)[CH]NC(=O)C(N)O + [H] | 354.7 |
| aminomethyl | COC(=O)CNC(=O)C(N)CN | COC(=O)[CH]NC(=O)C(N)CN + [H] | 354.9 |

| substituent | molecule | product | bond dissociation enthalpy (kJ/mol) |
| --- | --- | --- | --- |
| fluoro | O=C(O)C(NF)C(F)F | O=C(O)[CH]C(F)F + [NH]F | 294.6 |
| bromo | O=C(O)C(NBr)C(F)F | O=C(O)[CH]C(F)F + [NH]Br | 294.8 |
| cyclopropyl | O=C(O)C(NC1CC1)C(F)F | O=C(O)[CH]C(F)F + [NH]C1CC1 | 323.0 |
| isopropyl | CC(C)NC(C(=O)O)C(F)F | CC(C)[NH] + O=C(O)[CH]C(F)F | 343.3 |
| dihydroxyboryl | O=C(O)C(NB(O)O)C(F)F | O=C(O)[CH]C(F)F + [NH]B(O)O | 392.1 |

Proton affinity

| substituent | molecule | product | proton affinity (kJ/mol) |
| --- | --- | --- | --- |
| methylthio | COC(=O)CC(=O)NCSC | COC(=O)CC(=[OH+])NCSC | 910.6 |
| fluoromethyl | COC(=O)CC(=O)NCCF | COC(=O)CC(=[OH+])NCCF | 911.8 |
| formyl | COC(=O)CC(=O)NCC=O | COC(=O)CC(=[OH+])NCC=O | 915.1 |
| amino | COC(=O)CC(=O)NCN | COC(=O)CC(=[OH+])NCN | 921.5 |
| benzyl | COC(=O)CC(=O)NCCc1ccccc1 | COC(=O)CC(=[OH+])NCCc1ccccc1 | 935.0 |